Computed conformers (isolated molecules, atoms numbered as in the SMILES, hydrogens last, from a machine-learned potential, ±0.004 eV)

C#CC/C=C/C#N:

| conformer | shape | ΔE (eV) |
| --- | --- | --- |
| 1 | C2-C3-C4-C5 0° | 0.000 |
| 2 | C2-C3-C4-C5 -124° | 0.056 |

12
C#CC/C=C/C#N conformer 1, 0.000 eV
C -0.991 2.161 -1.104
C -0.198 1.255 -1.105
C 0.753 0.149 -1.083
C 0.601 -0.774 0.090
C -0.309 -0.626 1.055
C -0.397 -1.546 2.146
N -0.480 -2.284 3.035
H -1.684 2.965 -1.118
H 1.771 0.545 -1.088
H 0.655 -0.433 -2.002
H 1.291 -1.608 0.131
H -1.011 0.196 1.044

12
C#CC/C=C/C#N conformer 2, 0.056 eV
C -0.709 -1.819 2.228
C -0.669 -1.418 1.093
C -0.593 -0.912 -0.278
C 0.463 0.144 -0.416
C 0.210 1.369 -0.885
C 1.236 2.356 -1.015
N 2.055 3.167 -1.129
H -0.752 -2.174 3.227
H -1.561 -0.514 -0.581
H -0.362 -1.744 -0.947
H 1.468 -0.119 -0.112
H -0.786 1.663 -1.185

C#CC/C=C/C(=O)O:

| conformer | shape | ΔE (eV) |
| --- | --- | --- |
| 1 | C2-C3-C4-C5 0°; C4-C5-C6-O7 0°; C5-C6-O8-H14 -180° | 0.000 |
| 2 | C2-C3-C4-C5 0°; C4-C5-C6-O7 180°; C5-C6-O8-H14 180° | 0.018 |
| 3 | C2-C3-C4-C5 125°; C4-C5-C6-O7 -1°; C5-C6-O8-H14 -180° | 0.047 |
| 4 | C2-C3-C4-C5 -125°; C4-C5-C6-O7 -179°; C5-C6-O8-H14 -180° | 0.056 |
| 5 | C2-C3-C4-C5 0°; C4-C5-C6-O7 0°; C5-C6-O8-H14 0° | 0.215 |

14
C#CC/C=C/C(=O)O conformer 1, 0.000 eV
C -1.479 -0.519 -2.580
C -1.208 -0.995 -1.507
C -0.874 -1.555 -0.202
C -0.023 -0.670 0.658
C 0.421 0.540 0.320
C 1.255 1.302 1.270
O 1.601 0.935 2.365
O 1.605 2.503 0.763
H -1.723 -0.107 -3.527
H -0.361 -2.510 -0.336
H -1.795 -1.787 0.339
H 0.246 -1.060 1.632
H 0.192 0.993 -0.634
H 2.143 2.931 1.440

14
C#CC/C=C/C(=O)O conformer 2, 0.018 eV
C -0.898 -2.433 1.676
C -1.048 -1.257 1.462
C -1.216 0.167 1.191
C -0.323 0.707 0.111
C 0.565 -0.011 -0.576
C 1.421 0.562 -1.628
O 2.232 -0.070 -2.257
O 1.221 1.883 -1.835
H -0.771 -3.469 1.870
H -2.255 0.363 0.917
H -1.039 0.734 2.108
H -0.431 1.762 -0.104
H 0.708 -1.067 -0.396
H 1.835 2.131 -2.537

14
C#CC/C=C/C(=O)O conformer 3, 0.047 eV
C -3.050 1.485 0.680
C -2.305 0.539 0.643
C -1.380 -0.593 0.577
C -0.200 -0.293 -0.299
C 1.066 -0.391 0.104
C 2.165 -0.090 -0.834
O 2.044 0.232 -1.989
O 3.369 -0.219 -0.237
H -3.709 2.316 0.718
H -1.047 -0.858 1.580
H -1.913 -1.457 0.174
H -0.400 0.019 -1.317
H 1.334 -0.683 1.110
H 4.026 -0.006 -0.911

14
C#CC/C=C/C(=O)O conformer 4, 0.056 eV
C -0.226 -1.897 -2.796
C 0.211 -1.664 -1.698
C 0.718 -1.361 -0.359
C -0.052 -0.247 0.286
C 0.521 0.858 0.766
C -0.229 1.950 1.410
O 0.279 2.962 1.823
O -1.556 1.717 1.500
H -0.607 -2.106 -3.765
H 1.776 -1.106 -0.413
H 0.632 -2.260 0.257
H -1.125 -0.366 0.356
H 1.587 1.025 0.703
H -1.930 2.495 1.929